Computed bond dissociation enthalpies (isolated molecules, 298.15 K, ±2 kJ/mol)

COc1noc(CO)n1

bond: radicals formed; bond dissociation enthalpy (kJ/mol)
C-O: methyl radical, [CH3] + [O]c1noc(CO)n1; 301.1
C-O: methoxy radical, C[O] + OCc1n[c]no1; 468.3
C-C: COc1n[c]on1 + [CH2]O; 453.6
C-O: [CH2]c1nc(OC)no1 + hydroxyl radical, [OH]; 348.2
C-H: [CH2]Oc1noc(CO)n1 + hydrogen atom, [H]; 420.0
C-H: COc1noc([CH]O)n1 + hydrogen atom, [H]; 344.1
O-H: COc1noc(C[O])n1 + hydrogen atom, [H]; 453.2

COc1noc(NN)c1C(C#CSC)=C(N)c1cccc(F)c1

C-O: methyl radical, [CH3] + CSC#CC(=C(N)c1cccc(F)c1)c1c([O])noc1NN; 283.3
C-O: methoxy radical, C[O] + CSC#CC(=C(N)c1cccc(F)c1)c1[c]noc1NN; 450.9
C-N: COc1no[c]c1C(C#CSC)=C(N)c1cccc(F)c1 + [NH]N; 394.8
N-N: COc1noc([NH])c1C(C#CSC)=C(N)c1cccc(F)c1 + amino radical, [NH2]; 198.2
C-C: COc1[c]c(NN)on1 + CSC#C[C]=C(N)c1cccc(F)c1; 490.3
C-C: COc1noc(NN)c1[C]=C(N)c1cccc(F)c1 + [C]#CSC; 515.1
C-S: [C]#CC(=C(N)c1cccc(F)c1)c1c(OC)noc1NN + C[S]; 364.2
C-S: COc1noc(NN)c1C(C#C[S])=C(N)c1cccc(F)c1 + methyl radical, [CH3]; 228.2
C-N: COc1noc(NN)c1C(=[C]c1cccc(F)c1)C#CSC + amino radical, [NH2]; 424.4
C-C: COc1noc(NN)c1C(=[C]N)C#CSC + Fc1c[c]ccc1; 486.0
C-F: COc1noc(NN)c1C(C#CSC)=C(N)c1c[c]ccc1 + fluorine atom, [F]; 528.3
C-H: [CH2]Oc1noc(NN)c1C(C#CSC)=C(N)c1cccc(F)c1 + hydrogen atom, [H]; 416.3
N-H: COc1noc([N]N)c1C(C#CSC)=C(N)c1cccc(F)c1 + hydrogen atom, [H]; 321.2
N-H: COc1noc(N[NH])c1C(C#CSC)=C(N)c1cccc(F)c1 + hydrogen atom, [H]; 342.2
C-H: [CH2]SC#CC(=C(N)c1cccc(F)c1)c1c(OC)noc1NN + hydrogen atom, [H]; 401.0
N-H: COc1noc(NN)c1C(C#CSC)=C([NH])c1cccc(F)c1 + hydrogen atom, [H]; 349.7
C-H: COc1noc(NN)c1C(C#CSC)=C(N)c1[c]ccc(F)c1 + hydrogen atom, [H]; 476.0
C-H: COc1noc(NN)c1C(C#CSC)=C(N)c1c[c]cc(F)c1 + hydrogen atom, [H]; 473.3
C-H: COc1noc(NN)c1C(C#CSC)=C(N)c1cc[c]c(F)c1 + hydrogen atom, [H]; 482.3
C-H: COc1noc(NN)c1C(C#CSC)=C(N)c1[c]c(F)ccc1 + hydrogen atom, [H]; 484.2

COc1noc([N+](=O)[O-])n1

C-O: methyl radical, [CH3] + [O]c1noc([N+](=O)[O-])n1; 317.1
C-O: methoxy radical, C[O] + O=[N+]([O-])c1n[c]no1; 475.2
C-H: [CH2]Oc1noc([N+](=O)[O-])n1 + hydrogen atom, [H]; 422.5
C-N: COc1n[c]on1 + O=[N+][O-]; 270.8

COc1nocc1C(O)(C=O)c1ccc(B(O)O)cc1C(F)F

C-O: methyl radical, [CH3] + [O]c1nocc1C(O)(C=O)c1ccc(B(O)O)cc1C(F)F; 298.6
C-O: methoxy radical, C[O] + O=CC(O)(c1[c]noc1)c1ccc(B(O)O)cc1C(F)F; 458.6
C-C: COc1[c]con1 + O=C[C](O)c1ccc(B(O)O)cc1C(F)F; 351.7
C-O: COc1nocc1[C](C=O)c1ccc(B(O)O)cc1C(F)F + hydroxyl radical, [OH]; 320.5
C-C: COc1nocc1[C](O)c1ccc(B(O)O)cc1C(F)F + formyl radical, [CH]=O; 268.1
C-C: COc1nocc1[C](O)C=O + OB(O)c1cc[c]c(C(F)F)c1; 301.9
C-B: COc1nocc1C(O)(C=O)c1cc[c]cc1C(F)F + O[B]O; 487.1
B-O: COc1nocc1C(O)(C=O)c1ccc([B]O)cc1C(F)F + hydroxyl radical, [OH]; 615.3
C-C: COc1nocc1C(O)(C=O)c1[c]cc(B(O)O)cc1 + F[CH]F; 428.8
C-F: COc1nocc1C(O)(C=O)c1ccc(B(O)O)cc1[CH]F + fluorine atom, [F]; 450.4
C-H: [CH2]Oc1nocc1C(O)(C=O)c1ccc(B(O)O)cc1C(F)F + hydrogen atom, [H]; 418.7
C-H: COc1no[c]c1C(O)(C=O)c1ccc(B(O)O)cc1C(F)F + hydrogen atom, [H]; 499.3
O-H: COc1nocc1C([O])(C=O)c1ccc(B(O)O)cc1C(F)F + hydrogen atom, [H]; 469.3
C-H: COc1nocc1C(O)([C]=O)c1ccc(B(O)O)cc1C(F)F + hydrogen atom, [H]; 386.7
C-H: COc1nocc1C(O)(C=O)c1[c]cc(B(O)O)cc1C(F)F + hydrogen atom, [H]; 463.4
C-H: COc1nocc1C(O)(C=O)c1c[c]c(B(O)O)cc1C(F)F + hydrogen atom, [H]; 472.8
O-H: COc1nocc1C(O)(C=O)c1ccc(B([O])O)cc1C(F)F + hydrogen atom, [H]; 476.3
C-H: COc1nocc1C(O)(C=O)c1ccc(B(O)O)[c]c1C(F)F + hydrogen atom, [H]; 475.7
C-H: COc1nocc1C(O)(C=O)c1ccc(B(O)O)cc1[C](F)F + hydrogen atom, [H]; 408.4

COc1nonc1C

C-O: methyl radical, [CH3] + Cc1nonc1[O]; 291.3
C-O: methoxy radical, C[O] + Cc1[c]non1; 458.2
C-C: COc1[c]non1 + methyl radical, [CH3]; 476.4
C-H: [CH2]Oc1nonc1C + hydrogen atom, [H]; 418.2
C-H: [CH2]c1nonc1OC + hydrogen atom, [H]; 388.1

COc1nsnc1NN

C-O: methyl radical, [CH3] + NNc1nsnc1[O]; 246.2
C-O: methoxy radical, C[O] + NNc1[c]nsn1; 446.7
C-N: COc1[c]nsn1 + [NH]N; 375.1
N-N: COc1nsnc1[NH] + amino radical, [NH2]; 235.0
C-H: [CH2]Oc1nsnc1NN + hydrogen atom, [H]; 415.6
N-H: COc1nsnc1[N]N + hydrogen atom, [H]; 314.1
N-H: COc1nsnc1N[NH] + hydrogen atom, [H]; 341.9

COc1oc(O)nc1N

C-O: methyl radical, [CH3] + Nc1nc(O)oc1[O]; 137.2
C-O: methoxy radical, C[O] + Nc1[c]oc(O)n1; 415.8
C-O: COc1o[c]nc1N + hydroxyl radical, [OH]; 504.1
C-N: COc1[c]nc(O)o1 + amino radical, [NH2]; 461.2
C-H: [CH2]Oc1oc(O)nc1N + hydrogen atom, [H]; 415.8
O-H: COc1oc([O])nc1N + hydrogen atom, [H]; 259.3
N-H: COc1oc(O)nc1[NH] + hydrogen atom, [H]; 335.9